**Enthalpies of isomers (calculated, gas phase, 298.15 K, from a machine-learned potential, ±1 kJ/mol)**

C6H10O3

isomer: enthalpy above the lowest of these (kJ/mol)
CC(=O)[C@@H]1CO[C@H](O)C1: 0
CC(=O)[C@@H]1CO[C@@H](O)C1: 3

C14H14N2O2

C=C[C@@H](NC(C)=O)O/C=C\c1ccc(C#N)cc1: 0
C=C[C@@H](NC(C)=O)O/C=C/c1ccc(C#N)cc1: 2